# Calculated deprotonation enthalpies of NCc1cscc1C1CC1 (gas phase, 298.15 K, ±2 kJ/mol)

| ion formed | atom | deprotonation enthalpy (kJ/mol) |
| --- | --- | --- |
| [NH-]Cc1cscc1C1CC1 | N | 1625 |